Reaction thermochemistry, calculated (gas phase, 298.15 K, ±0.7 kcal/mol)

reaction	heat of reaction (kcal/mol)	ΔG (kcal/mol)	log10 K
C=Cn1cnc(C)c1 ⇌ C#Cn1cnc(C)c1 + [H][H] (hydrogen)	49.9	41.0	-30.1
C#Cn1cnc(C(N)Cl)n1 + Cl (hydrogen chloride) ⇌ C#Cn1cnc(CN)n1 + ClCl (chlorine)	32.6	31.7	-23.2
C#Cn1cc(F)nc1[N+](=O)[O-] + O (water) ⇌ C#Cn1cnc(F)c1 + O[N+](=O)[O-] (nitric acid)	19.0	17.6	-12.9
C#Cn1cnc(N)c1[N+](=O)[O-] + O (water) ⇌ C#Cn1cnc(N)c1 + O[N+](=O)[O-] (nitric acid)	29.8	28.3	-20.7